Bond lengths and angles, computed (isolated molecules, atoms numbered as in the SMILES, hydrogens last):

C#CCCO/C=C/c1ccc([N+](=O)[O-])cc1

| bond | length (Å) |
| --- | --- |
| C1#C2 | 1.205 |
| C2-C3 | 1.460 |
| C3-C4 | 1.517 |
| C4-O5 | 1.419 |
| O5-C6 | 1.347 |
| C6=C7 | 1.341 |
| C7-C8 | 1.464 |
| C8:C9 | 1.400 |
| C9:C10 | 1.386 |
| C10:C11 | 1.385 |
| C11-N12 | 1.464 |
| N12=O13 | 1.223 |
| N12-O14 | 1.223 |
| C11:C15 | 1.388 |
| C15:C16 | 1.384 |
| C16:C8 | 1.402 |

| angle | value (degrees) |
| --- | --- |
| C1-C2-C3 | 178.0 |
| C2-C3-C4 | 110.6 |
| C3-C4-O5 | 107.0 |
| C4-O5-C6 | 116.5 |
| O5-C6-C7 | 127.2 |
| C6-C7-C8 | 123.5 |
| C7-C8-C9 | 118.7 |
| C7-C8-C16 | 123.0 |
| C9-C8-C16 | 118.2 |
| C8-C9-C10 | 121.4 |
| C9-C10-C11 | 118.5 |
| C10-C11-N12 | 119.1 |
| C10-C11-C15 | 121.9 |
| N12-C11-C15 | 119.0 |

C#CCCO/C=C\c1ccc([N+](=O)[O-])cc1

| bond | length (Å) |
| --- | --- |
| C1#C2 | 1.205 |
| C2-C3 | 1.459 |
| C3-C4 | 1.524 |
| C4-O5 | 1.423 |
| O5-C6 | 1.353 |
| C6=C7 | 1.341 |
| C7-C8 | 1.459 |
| C8:C9 | 1.404 |
| C9:C10 | 1.386 |
| C10:C11 | 1.386 |
| C11-N12 | 1.465 |
| N12=O13 | 1.223 |
| N12-O14 | 1.223 |
| C11:C15 | 1.386 |
| C15:C16 | 1.385 |
| C16:C8 | 1.403 |

| angle | value (degrees) |
| --- | --- |
| C1-C2-C3 | 177.5 |
| C2-C3-C4 | 110.7 |
| C3-C4-O5 | 110.9 |
| C4-O5-C6 | 114.7 |
| O5-C6-C7 | 124.2 |
| C6-C7-C8 | 129.0 |
| C7-C8-C9 | 123.8 |
| C7-C8-C16 | 117.9 |
| C9-C8-C16 | 118.3 |
| C8-C9-C10 | 120.7 |
| C9-C10-C11 | 119.1 |
| C10-C11-N12 | 119.1 |
| C10-C11-C15 | 121.9 |
| N12-C11-C15 | 119.0 |

CC(=O)CC(=O)/C=C/CNC(C)=O

| bond | length (Å) |
| --- | --- |
| C1-C2 | 1.502 |
| C2=O3 | 1.211 |
| C2-C4 | 1.524 |
| C4-C5 | 1.523 |
| C5=O6 | 1.217 |
| C5-C7 | 1.474 |
| C7=C8 | 1.338 |
| C8-C9 | 1.495 |
| C9-N10 | 1.448 |
| N10-C11 | 1.364 |
| C11-C12 | 1.508 |
| C11=O13 | 1.217 |

| angle | value (degrees) |
| --- | --- |
| C1-C2-O3 | 123.0 |
| C1-C2-C4 | 115.9 |
| O3-C2-C4 | 121.0 |
| C2-C4-C5 | 108.8 |
| C4-C5-O6 | 120.1 |
| C4-C5-C7 | 119.3 |
| O6-C5-C7 | 120.5 |
| C5-C7-C8 | 124.5 |
| C7-C8-C9 | 123.6 |
| C8-C9-N10 | 110.9 |
| C9-N10-C11 | 121.7 |
| N10-C11-C12 | 115.3 |
| N10-C11-O13 | 122.4 |
| C12-C11-O13 | 122.2 |

CC(=O)CC(=O)/C=C\CNC(C)=O

| bond | length (Å) |
| --- | --- |
| C1-C2 | 1.503 |
| C2=O3 | 1.209 |
| C2-C4 | 1.524 |
| C4-C5 | 1.520 |
| C5=O6 | 1.220 |
| C5-C7 | 1.476 |
| C7=C8 | 1.342 |
| C8-C9 | 1.507 |
| C9-N10 | 1.448 |
| N10-C11 | 1.359 |
| C11-C12 | 1.508 |
| C11=O13 | 1.220 |

| angle | value (degrees) |
| --- | --- |
| C1-C2-O3 | 123.1 |
| C1-C2-C4 | 115.9 |
| O3-C2-C4 | 121.0 |
| C2-C4-C5 | 108.7 |
| C4-C5-O6 | 120.4 |
| C4-C5-C7 | 115.7 |
| O6-C5-C7 | 123.9 |
| C5-C7-C8 | 124.4 |
| C7-C8-C9 | 125.8 |
| C8-C9-N10 | 112.9 |
| C9-N10-C11 | 119.6 |
| N10-C11-C12 | 115.8 |
| N10-C11-O13 | 122.0 |
| C12-C11-O13 | 122.2 |

C[C@@H]1C[C@H](C#N)CCC1=O

| bond | length (Å) |
| --- | --- |
| C1-C2 | 1.517 |
| C2-C3 | 1.533 |
| C3-C4 | 1.532 |
| C4-C5 | 1.465 |
| C5#N6 | 1.157 |
| C4-C7 | 1.531 |
| C7-C8 | 1.529 |
| C8-C9 | 1.513 |
| C9=O10 | 1.210 |
| C9-C2 | 1.520 |

| angle | value (degrees) |
| --- | --- |
| C1-C2-C3 | 111.9 |
| C1-C2-C9 | 112.2 |
| C3-C2-C9 | 109.4 |
| C2-C3-C4 | 111.6 |
| C3-C4-C5 | 110.5 |
| C3-C4-C7 | 110.7 |
| C5-C4-C7 | 110.7 |
| C4-C5-N6 | 179.0 |
| C4-C7-C8 | 110.2 |
| C7-C8-C9 | 111.0 |
| C8-C9-O10 | 122.2 |
| C8-C9-C2 | 115.2 |
| O10-C9-C2 | 122.5 |